**Calculated geometry of CCCNS(=O)(=O)c1cccc(C(C)(C)C)c1, C13H21NO2S (gas phase, Å, at the energy minimum)**

Rotational constants (GHz): 0.644, 0.255, 0.221

38
CCCNS(=O)(=O)c1cccc(C(C)(C)C)c1
C 2.6682 1.7177 1.7646
H 4.1423 0.3563 -1.0437
H 4.1735 2.0388 -0.4943
H 1.7492 1.5860 2.3345
C -4.1183 -2.9650 0.8300
C 2.6283 -0.6619 0.9966
O -3.3923 1.8550 -0.7159
H -1.8700 -1.4516 1.0714
C 0.2263 0.9689 0.1355
H -4.7828 -2.1293 0.6201
H 2.7325 2.7639 1.4654
C -0.8738 1.2576 -0.6587
C 2.7115 0.7984 0.5387
H 0.7026 2.2037 -3.4837
C 4.0462 1.0050 -0.1726
C -2.9067 -2.9399 -0.0891
H 2.6515 1.6785 -2.1046
H 3.5090 1.4965 2.4235
C 0.5573 1.8498 -2.4728
C -2.1086 -1.6508 0.0270
H -1.5976 1.9511 -2.5579
O -2.3927 1.0052 1.4099
H 4.8601 0.7668 0.5119
S -2.4957 0.9970 -0.0127
H -2.2389 -3.7713 0.1425
H -1.1684 -1.7272 -0.5282
C 1.5251 1.1127 -0.3655
H -4.6808 -3.8895 0.7126
N -2.9092 -0.5217 -0.4469
H 1.7103 -0.8577 1.5498
H -3.8083 -2.8882 1.8722
H 3.4703 -0.8946 1.6498
H -3.1614 -0.5570 -1.4259
H 0.0554 0.6517 1.1548
C 1.6665 1.5525 -1.6810
H -3.2163 -3.0743 -1.1290
H 2.6610 -1.3378 0.1415
C -0.7254 1.7046 -1.9699